Computed reaction enthalpies from bond strengths (isolated molecules, 298.15 K, bond dissociation enthalpies in kJ/mol, ±1.8 kJ/mol)

COCC(C)(C)N + hydrogen, [H][H] → methane, C + COCC(C)N; broken C-C in COCC(C)(C)N 345.0, H-H in hydrogen, [H][H] 435.4; formed C-H in methane, C 438.0, C-H in COCC(C)N 382.1; ΔH 780.4 - 820.1 = -39.7 kJ/mol